# Computed bond dissociation enthalpy by substituent (gas phase, 298.15 K, ±2 kJ/mol)

substituent: molecule, product, bond dissociation enthalpy (kJ/mol)
- 2-thienyl: CP(C)C(CO)Cc1cccs1, CP(C)C(C[O])Cc1cccs1 + [H], 436
- H: CC(CO)P(C)C, CC(C[O])P(C)C + [H], 440
- trimethylsilyl: CP(C)C(CO)C[Si](C)(C)C, CP(C)C(C[O])C[Si](C)(C)C + [H], 441
- silyl: CP(C)C(CO)C[SiH3], CP(C)C(C[O])C[SiH3] + [H], 440
- difluoromethyl: CP(C)C(CO)CC(F)F, CP(C)C(C[O])CC(F)F + [H], 437
- 4-methylphenyl: Cc1ccc(CC(CO)P(C)C)cc1, Cc1ccc(CC(C[O])P(C)C)cc1 + [H], 440